**Bond lengths and angles of COCC(=O)CC(=O)C(F)F, calculated (isolated molecules, atoms numbered as in the SMILES, hydrogens last)**

bond	length (Å)
C1-O2	1.412
O2-C3	1.405
C3-C4	1.514
C4=O5	1.206
C4-C6	1.513
C6-C7	1.507
C7=O8	1.207
C7-C9	1.528
C9-F10	1.356
C9-F11	1.352
C1-H12	1.093
C1-H13	1.093
C1-H14	1.085
C3-H15	1.096
C3-H16	1.094
C6-H17	1.090
C6-H18	1.091
C9-H19	1.087

angle	value (degrees)
C1-O2-C3	111.9
O2-C3-C4	109.2
C3-C4-O5	121.0
C3-C4-C6	116.6
O5-C4-C6	122.4
C4-C6-C7	111.4
C6-C7-O8	124.2
C6-C7-C9	116.5
O8-C7-C9	119.3
C7-C9-F10	108.9
C7-C9-F11	109.5
F10-C9-F11	107.5